# Computed proton affinities of CCc1cc2ccc(O)cc2o1 (isolated molecules, 298.15 K, ±0.5 kcal/mol)

ion formed	atom	proton affinity (kcal/mol)
CCc1cc2ccc([OH2+])cc2o1	O	182.9